Effects of one substituent, calculated (isolated molecules, 298.15 K, ±0.03 eV)

Bond dissociation enthalpy:

substituent,molecule,product,bond dissociation enthalpy (eV)
trifluoromethyl,CS(=O)(=O)CNC(=O)NCC(F)(F)F,CS(=O)(=O)CNC([NH])=O + [CH2]C(F)(F)F,4.064
bromo,CS(=O)(=O)CNC(=O)NCBr,CS(=O)(=O)CNC([NH])=O + [CH2]Br,4.045
ethynyl,C#CCNC(=O)NCS(C)(=O)=O,C#C[CH2] + CS(=O)(=O)CNC([NH])=O,3.425
acetyl,CC(=O)CNC(=O)NCS(C)(=O)=O,[CH2]C(C)=O + CS(=O)(=O)CNC([NH])=O,3.845
chloro,CS(=O)(=O)CNC(=O)NCCl,CS(=O)(=O)CNC([NH])=O + [CH2]Cl,3.991
amino,CS(=O)(=O)CNC(=O)NCN,CS(=O)(=O)CNC([NH])=O + [CH2]N,3.882
mercapto,CS(=O)(=O)CNC(=O)NCS,CS(=O)(=O)CNC([NH])=O + [CH2]S,3.792
carbamoyl,CS(=O)(=O)CNC(=O)NCC(N)=O,CS(=O)(=O)CNC([NH])=O + [CH2]C(N)=O,3.919
acetamido,CC(=O)NCNC(=O)NCS(C)(=O)=O,[CH2]NC(C)=O + CS(=O)(=O)CNC([NH])=O,4.006
isopropyl,CC(C)CNC(=O)NCS(C)(=O)=O,[CH2]C(C)C + CS(=O)(=O)CNC([NH])=O,4.055
acetoxy,CC(=O)OCNC(=O)NCS(C)(=O)=O,[CH2]OC(C)=O + CS(=O)(=O)CNC([NH])=O,4.190
ethyl,CCCNC(=O)NCS(C)(=O)=O,[CH2]CC + CS(=O)(=O)CNC([NH])=O,4.026

substituent,molecule,product,bond dissociation enthalpy (eV)
formyl,COC(=O)c1cc2ccc(C=O)cc2o1,COC(=O)c1[c]c2ccc(C=O)cc2o1 + [H],5.259
hydroxymethyl,COC(=O)c1cc2ccc(CO)cc2o1,COC(=O)c1[c]c2ccc(CO)cc2o1 + [H],5.246
ethynyl,C#Cc1ccc2cc(C(=O)OC)oc2c1,C#Cc1ccc2[c]c(C(=O)OC)oc2c1 + [H],5.255
H,COC(=O)c1cc2ccccc2o1,COC(=O)c1[c]c2ccccc2o1 + [H],5.246
acetyl,COC(=O)c1cc2ccc(C(C)=O)cc2o1,COC(=O)c1[c]c2ccc(C(C)=O)cc2o1 + [H],5.253
acetamido,COC(=O)c1cc2ccc(NC(C)=O)cc2o1,COC(=O)c1[c]c2ccc(NC(C)=O)cc2o1 + [H],5.250
hydroxy,COC(=O)c1cc2ccc(O)cc2o1,COC(=O)c1[c]c2ccc(O)cc2o1 + [H],5.241
mercapto,COC(=O)c1cc2ccc(S)cc2o1,COC(=O)c1[c]c2ccc(S)cc2o1 + [H],5.247
methoxycarbonyl,COC(=O)c1ccc2cc(C(=O)OC)oc2c1,COC(=O)c1ccc2[c]c(C(=O)OC)oc2c1 + [H],5.254
methylsulfonyl,COC(=O)c1cc2ccc(S(C)(=O)=O)cc2o1,COC(=O)c1[c]c2ccc(S(C)(=O)=O)cc2o1 + [H],5.270
methyl,COC(=O)c1cc2ccc(C)cc2o1,COC(=O)c1[c]c2ccc(C)cc2o1 + [H],5.238
chloro,COC(=O)c1cc2ccc(Cl)cc2o1,COC(=O)c1[c]c2ccc(Cl)cc2o1 + [H],5.256

Loss of water:

substituent,molecule,product,reaction enthalpy (eV)
2-thienyl,COC(=O)CC(CO)c1cccs1,C=C(CC(=O)OC)c1cccs1 + O,0.285
allyl,C=CCC(CO)CC(=O)OC,C=CCC(=C)CC(=O)OC + O,0.333
carboxymethyl,COC(=O)CC(CO)CC(=O)O,C=C(CC(=O)O)CC(=O)OC + O,0.396
trimethylsilyl,COC(=O)CC(CO)[Si](C)(C)C,C=C(CC(=O)OC)[Si](C)(C)C + O,0.372
H,COC(=O)CCCO,C=CCC(=O)OC + O,0.460
fluoro,COC(=O)CC(F)CO,C=C(F)CC(=O)OC + O,0.443